**Proton affinities, computed (gas phase, 298.15 K, ±0.02 eV)**

CN(C)c1cccc(Oc2ccnc3ccccc23)c1:

ion formed: atom | proton affinity (eV)
- CN(C)c1cccc(Oc2cc[nH+]c3ccccc23)c1: N | 10.355
- C[NH+](C)c1cccc(Oc2ccnc3ccccc23)c1: N | 9.721
- CN(C)c1cccc([OH+]c2ccnc3ccccc23)c1: O | 8.124

CC=CO:

- CC=C[OH2+]: O | 7.707

O=[N+]([O-])C1(C(F)F)CN1:

- O=[N+]([O-])C1(C(F)F)C[NH2+]1: N | 8.473

COP(=O)(OC)OCS(C)=O:

- COP(=O)(OC)OCS(C)=[OH+]: O | 9.688